**Bonds broken and formed, computed (gas phase, 298.15 K, bond dissociation enthalpies in kJ/mol, ±2 kJ/mol)**

C=Cc1ccc(C(=O)O)cc1 + hydrogen peroxide (OO) → vinyl alcohol (C=CO) + O=C(O)c1ccc(O)cc1; broken C-C in C=Cc1ccc(C(=O)O)cc1 486.1, O-O in hydrogen peroxide (OO) 209.5; formed C-O in vinyl alcohol (C=CO) 458.8, C-O in O=C(O)c1ccc(O)cc1 471.1; ΔH 695.6 - 929.9 = -234.3 kJ/mol

C=Cc1ccc(C=O)cc1 + hydrogen ([H][H]) → styrene (C=Cc1ccccc1) + formaldehyde (C=O); broken C-C in C=Cc1ccc(C=O)cc1 416.7, H-H in hydrogen ([H][H]) 435.4; formed C-H in styrene (C=Cc1ccccc1) 472.7, C-H in formaldehyde (C=O) 368.5; ΔH 852.1 - 841.2 = 10.9 kJ/mol